Calculated bonds broken and formed (gas phase, 298.15 K, bond dissociation enthalpies in kJ/mol, from a machine-learned potential, ±3 kJ/mol)

C#CC1C(=O)NC(=O)C1c1ccc(Cl)cc1 + hydrogen bromide, Br -> bromoacetylene, C#CBr + O=C1CC(c2ccc(Cl)cc2)C(=O)N1
Broken: C-C in C#CC1C(=O)NC(=O)C1c1ccc(Cl)cc1 487, Br-H in hydrogen bromide, Br 365
Formed: C-Br in bromoacetylene, C#CBr 399, C-H in O=C1CC(c2ccc(Cl)cc2)C(=O)N1 397
ΔH = 852 - 796 = 56 kJ/mol